## Enthalpies of isomers of C6H11NO3S2 (calculated, isolated molecules, 298.15 K, ±0.9 kJ/mol)

{"isomer": "C[C@]1(S(C)(=O)=O)N[C@H](C=O)CS1", "delta_h_relative_to_the_lowest_isomer_listed_kj_per_mol": 0.0}
{"isomer": "C[C@]1(S(C)(=O)=O)N[C@@H](C=O)CS1", "delta_h_relative_to_the_lowest_isomer_listed_kj_per_mol": 9.5}